Calculated electron affinities of radicals (isolated molecules, 298.15 K, ±0.5 kcal/mol)

{"radical": "[CH2]S(=O)C(=O)C(=O)Cl", "anion": "[CH2-]S(=O)C(=O)C(=O)Cl", "electron_affinity_kcal_per_mol": 63.0}
{"radical": "[CH2]S(=O)(=O)C(=O)C=O", "anion": "[CH2-]S(=O)(=O)C(=O)C=O", "electron_affinity_kcal_per_mol": 71.8}